Isomers (calculated, isolated molecules, 298.15 K, ±0.2 kcal/mol)

C10H18ClN3O2S:

isomer: ΔH relative to the lowest isomer listed (kcal/mol)
CN(C)[C@]12CCS[C@H]1[C@H](NO)C[C@]2(Cl)C(N)=O: 2.2
CN(C)[C@]12CCS[C@H]1[C@H](NO)C[C@@]2(Cl)C(N)=O: 0.4
CN(C)[C@]12CCS[C@H]1[C@@H](NO)C[C@@]2(Cl)C(N)=O: 0.1
CN(C)[C@]12CCS[C@H]1[C@@H](NO)C[C@]2(Cl)C(N)=O: 0.0

C7H11NOS:

CS[C@H]1CCC[C@@H](C#N)O1: 1.4
CS[C@H]1CCC[C@H](C#N)O1: 0.0